## Calculated geometry and vibrations of CSCC(=O)C[C@H](O)C=O, C6H10O3S (gas phase, Å, at the energy minimum)

Frequencies (harmonic, cm-1): 22, 44, 72, 100, 119, 134, 172, 197, 278, 292, 339, 410, 462, 497, 537, 690, 705, 744, 762, 836, 838, 875, 923, 984, 994, 1025, 1046, 1105, 1164, 1219, 1232, 1252, 1264, 1336, 1365, 1378, 1393, 1448, 1457, 1475, 1478, 1490, 1754, 1774, 2977, 3002, 3048, 3066, 3072, 3129, 3139, 3144, 3151, 3704
Zero-point energy: 98.8 kcal/mol
Entropy at 298.15 K (vibrations below 60 cm^-1 counted as 60): 453.1 J/(mol K)
Rotational constants (GHz): 2.616, 0.572, 0.525

20
CSCC(=O)C[C@H](O)C=O
H 2.6573 1.6180 -0.1389
H 0.7067 3.0058 0.8367
O 0.4405 3.3364 -1.1452
O -0.9942 0.3591 -0.9390
H -1.4154 -2.3061 -1.1292
C -1.7262 -2.8405 -0.2347
H -2.7691 -2.6209 -0.0194
C 1.5631 1.5535 -0.0578
C -0.9763 -0.6329 1.2209
H -1.6087 -3.9094 -0.3943
H 1.6362 -0.3992 0.8259
S -0.6896 -2.4193 1.1777
C 1.1746 0.0805 -0.0342
C 1.0166 2.2825 -1.2665
C -0.3363 -0.0247 0.0063
O 1.1188 2.1763 1.1180
H -0.5003 -0.2644 2.1283
H 1.5338 -0.4133 -0.9382
H -2.0423 -0.4172 1.2352
H 1.2109 1.8359 -2.2519